Conformers, calculated (isolated molecules, atoms numbered as in the SMILES, hydrogens last, ±0.4 kJ/mol)

CS(=O)(=O)CC(=O)/C=C\C[N+](=O)[O-]:

conformer,shape,relative energy (kJ/mol)
1,C1-S2-C5-C6 67°; S2-C5-C6-O7 -92°; C5-C6-C8-C9 169°; C8-C9-C10-N11 -167°; C9-C10-N11-O12 -26°,0.0
2,C1-S2-C5-C6 -66°; S2-C5-C6-O7 94°; C5-C6-C8-C9 -172°; C8-C9-C10-N11 171°; C9-C10-N11-O12 -24°,0.0
3,C1-S2-C5-C6 68°; S2-C5-C6-O7 -91°; C5-C6-C8-C9 144°; C8-C9-C10-N11 -104°; C9-C10-N11-O12 68°,5.7

CS(=O)(=O)C/C=C\C(=O)CBr:

conformer,shape,relative energy (kJ/mol)
1,C1-S2-C5-C6 -69°; S2-C5-C6-C7 104°; C6-C7-C8-O9 -10°; C7-C8-C10-Br11 70°,0.0
2,C1-S2-C5-C6 69°; S2-C5-C6-C7 -105°; C6-C7-C8-O9 12°; C7-C8-C10-Br11 -68°,0.0
3,C1-S2-C5-C6 -70°; S2-C5-C6-C7 109°; C6-C7-C8-O9 -18°; C7-C8-C10-Br11 -62°,0.8